## Computed conformers of C=C[C@H](S/C=C/c1ccccc1)[C@H]1CO1 (gas phase, atoms numbered as in the SMILES, hydrogens last, from a machine-learned potential, ±0.004 eV)

| conformer | shape | ΔE (eV) |
| --- | --- | --- |
| 1 | C1-C2-C3-S4 125°; C2-C3-S4-C5 -61°; C3-S4-C5-C6 -145°; C5-C6-C7-C8 14°; C2-C3-C13-C14 -144° | 0.000 |
| 2 | C1-C2-C3-S4 -116°; C2-C3-S4-C5 62°; C3-S4-C5-C6 150°; C5-C6-C7-C8 -6°; C2-C3-C13-C14 -149° | 0.022 |
| 3 | C1-C2-C3-S4 108°; C2-C3-S4-C5 156°; C3-S4-C5-C6 -144°; C5-C6-C7-C8 14°; C2-C3-C13-C14 94° | 0.036 |
| 4 | C1-C2-C3-S4 123°; C2-C3-S4-C5 164°; C3-S4-C5-C6 -145°; C5-C6-C7-C8 15°; C2-C3-C13-C14 -142° | 0.056 |